**Electron affinities of radicals, calculated (isolated molecules, 298.15 K, ±2 kJ/mol)**

radical: anion | electron affinity (kJ/mol)
- [NH]CC1CCC2NCNCC2C1: [NH-]CC1CCC2NCNCC2C1 | 84.3
- NCC1CCC2NC[N]CC2C1: NCC1CCC2NC[N-]CC2C1 | 114.5
- NCC1CCC2[N]CNCC2C1: NCC1CCC2[N-]CNCC2C1 | 116.8
- N#C[C](CN)CS: N#C[C-](CN)CS | 191.8
- [NH]c1ccc(NC(N)=O)cc1: [NH-]c1ccc(NC(N)=O)cc1 | 193.1
- CC(C)c1cscc1[O]: CC(C)c1cscc1[O-] | 195.7
- COC(=O)CC(=O)[CH]C(C)C: COC(=O)CC(=O)[CH-]C(C)C | 196.1
- NC(=O)[N]c1ccc(N)cc1: NC(=O)[N-]c1ccc(N)cc1 | 211.8
- [CH2]S(=O)C=C(c1ccc(C(F)(F)F)cc1)C1CC1: [CH2-]S(=O)C=C(c1ccc(C(F)(F)F)cc1)C1CC1 | 214.1
- N#CCC(=O)c1cccc([NH])c1: N#CCC(=O)c1cccc([NH-])c1 | 227.1
- C=C[C](C(N)=O)S(C)=O: C=C[C-](C(N)=O)S(C)=O | 230.7
- [CH2]C(=O)OC(=O)CCC=C: C=CCCC(=O)OC([CH2-])=O | 233.3
- C=CC[CH]C(=O)OC(C)=O: C=CC[CH-]C(=O)OC(C)=O | 238.9
- O=[N+]([O-])c1ncnc(N=Nc2cccc3c2CC[N]C3)n1: O=[N+]([O-])c1ncnc(N=Nc2cccc3c2CC[N-]C3)n1 | 239.1
- N#CC(CN)C[S]: N#CC(CN)C[S-] | 265.3
- [NH]C(=O)Nc1ccc(N)cc1: [NH-]C(=O)Nc1ccc(N)cc1 | 266.7
- COC(=O)[CH]C(=O)CC(C)C: COC(=O)[CH-]C(=O)CC(C)C | 275.0
- N#C[CH]C(=O)c1cccc(N)c1: N#C[CH-]C(=O)c1cccc(N)c1 | 285.8
- C=CC(C([NH])=O)S(C)=O: C=CC(C([NH-])=O)S(C)=O | 324.4